Distorted molecules: calculated positions (Å) and forces (eV/Å, ±0.009); atoms in the order of the SMILES, hydrogens last

## C#CC[C@H](C=C)C[C@H](F)C=C

Energy above the relaxed shape: 5.08 eV

C1: at (-1.79, 1.43, 2.25); force (-0.26, -5.42, -8.70)
C2: at (-1.80, 0.79, 1.12); force (-0.28, 4.34, 8.29)
C3: at (-1.91, 0.00, -0.02); force (0.57, 0.10, -5.98)
C4: at (-0.73, -0.96, -0.33); force (0.97, 1.01, 6.88)
C5: at (-0.81, -2.04, 0.74); force (-0.69, -0.80, 0.28)
C6: at (-0.94, -3.35, 0.48); force (0.13, 0.14, 2.03)
C7: at (0.70, -0.14, 0.13); force (-1.48, -7.25, -17.16)
C8: at (0.90, 0.83, -1.03); force (0.39, 4.24, 0.59)
F9: at (0.60, 0.48, -2.42); force (0.78, -0.77, 2.53)
C10: at (2.35, 1.49, -0.93); force (-4.98, -11.53, -4.62)
C11: at (2.50, 2.60, -0.47); force (8.24, 7.48, 2.14)
H12: at (-1.68, 2.06, 3.02); force (0.31, 1.95, 2.47)
H13: at (-2.86, -0.49, -0.27); force (0.10, 0.11, 0.86)
H14: at (-1.81, 0.73, -0.95); force (-0.45, -0.77, 1.63)
H15: at (-0.79, -1.46, -1.24); force (0.35, -0.10, -2.02)
H16: at (-0.91, -1.82, 1.82); force (0.53, 0.58, -0.85)
H17: at (-1.05, -3.70, -0.50); force (0.12, -0.68, -1.43)
H18: at (-0.98, -4.09, 1.31); force (-0.09, 0.68, -0.92)
H19: at (1.45, -0.95, -0.22); force (-0.77, 0.89, 1.41)
H20: at (0.79, 0.06, 1.00); force (0.77, 3.25, 10.82)
H21: at (0.20, 1.66, -0.88); force (-0.12, 0.04, -0.07)
H22: at (2.92, 0.65, -1.34); force (1.21, 1.20, 0.70)
H23: at (1.90, 3.39, -0.36); force (-2.56, 1.92, 0.85)
H24: at (3.67, 2.95, -0.45); force (-2.75, -0.58, 0.27)

Bond to hydrogen, length, relaxed length, force on H away from its neighbour:
C1–H12 1.00 1.06 3.16
C3–H13 1.10 1.09 -0.33
C3–H14 1.19 1.09 -1.79
C4–H15 1.04 1.09 1.80
C5–H16 1.11 1.09 -0.76
C6–H17 1.05 1.08 1.55
C6–H18 1.11 1.08 -1.14
C7–H19 1.16 1.09 -1.55
C7–H20 0.90 1.10 11.29
C8–H21 1.10 1.09 0.10
C10–H22 1.09 1.09 -0.55
C11–H23 1.00 1.08 3.15
C11–H24 1.22 1.09 -2.80

## COC(=O)/C=C/C(=O)CB(O)O

Energy above the relaxed shape: 9.93 eV

C1: at (1.39, 1.26, -3.93); force (2.91, 5.25, 0.94)
O2: at (0.85, 1.05, -2.68); force (12.68, -9.39, -3.21)
C3: at (-0.03, 1.52, -2.20); force (-17.74, 13.33, 3.44)
O4: at (-0.78, 2.59, -2.77); force (3.88, -4.72, 1.69)
C5: at (-0.64, 1.17, -0.91); force (-6.13, 6.63, -4.46)
C6: at (-0.12, 0.37, -0.18); force (4.52, -7.01, 8.81)
C7: at (-0.57, -0.01, 1.28); force (18.47, -7.47, -9.92)
O8: at (-1.45, 0.20, 1.81); force (-18.15, 6.41, 9.36)
C9: at (0.51, -1.18, 2.11); force (-4.62, 5.76, 0.94)
B10: at (-0.47, -2.01, 3.08); force (-7.21, 15.84, -5.51)
O11: at (-1.77, -1.65, 3.45); force (0.44, -0.37, 0.17)
O12: at (0.05, -2.99, 3.32); force (5.44, -18.88, 6.52)
H13: at (1.47, 2.51, -3.87); force (1.25, -2.81, -0.32)
H14: at (2.35, 0.67, -4.12); force (-2.06, 0.87, 0.15)
H15: at (0.56, 1.45, -4.47); force (-2.35, -1.19, -3.26)
H16: at (-1.68, 1.65, -0.50); force (2.70, -0.82, -1.76)
H17: at (0.83, -0.12, -0.25); force (0.66, -0.18, -1.08)
H18: at (1.16, -1.55, 1.45); force (2.31, -1.76, -1.81)
H19: at (0.92, -0.32, 2.67); force (0.66, -0.59, 0.12)
H20: at (-2.10, -0.84, 3.03); force (0.53, -0.60, 0.36)
H21: at (-0.56, -3.66, 3.82); force (1.81, 1.68, -1.16)

Bond to hydrogen, length, relaxed length, force on H away from its neighbour:
C1–H13 1.25 1.09 -2.74
C1–H14 1.14 1.09 -2.20
C1–H15 1.01 1.09 3.46
C5–H16 1.22 1.08 -3.22
C6–H17 1.07 1.08 0.74
C9–H18 1.00 1.09 3.36
C9–H19 1.11 1.10 -0.15
O11–H20 0.97 0.96 -0.84
O12–H21 1.03 0.96 -2.71